Calculated positions (Å), a relaxed molecule. Atoms in the order of the SMILES, hydrogens last

C#C[SiH2]CC(C)=O

Bonds of each atom but hydrogen, with their lengths:
C1: C2 1.213, H8 1.064
C2: C1 1.213, Si3 1.827
Si3: C2 1.827, C4 1.877, H9 1.469, H10 1.473
C4: Si3 1.877, C5 1.507, H11 1.092, H12 1.090
C5: C4 1.507, C6 1.505, O7 1.213
C6: C5 1.505, H13 1.091, H14 1.091, H15 1.086
O7: C5 1.213

Angles: C1–C2–Si3 179°, C2–Si3–C4 109°, Si3–C4–C5 112°, C4–C5–C6 117°, C4–C5–O7 121°, C6–C5–O7 122°

Positions:
C1 -0.346 -1.677 -2.334
C2 -0.913 -1.051 -1.464
Si3 -1.740 -0.096 -0.144
C4 -0.510 0.275 1.225
C5 0.641 1.112 0.728
C6 1.899 0.376 0.351
O7 0.539 2.316 0.620
H8 0.145 -2.226 -3.102
H9 -2.258 1.155 -0.714
H10 -2.842 -0.907 0.401
H11 -1.050 0.841 1.987
H12 -0.167 -0.669 1.649
H13 2.313 -0.111 1.235
H14 1.665 -0.407 -0.372
H15 2.624 1.069 -0.065